Geometry (calculated, isolated molecules, Å, at the energy minimum)

37
C11H21NO3Si
O -0.5768 -0.4634 -3.8244
C -0.1011 1.2272 1.8919
C -1.8902 -1.0176 0.3318
H -2.5520 -0.0767 -1.4994
H 1.1612 2.6461 4.5179
H 2.6251 -0.3669 0.9737
C 2.6374 -0.1473 2.0426
H -0.5831 2.1983 2.0119
H -1.9975 -1.9924 0.8072
O -0.0190 1.6010 -0.4554
H 0.2176 -0.1693 -1.6752
H 3.5080 2.9596 1.7199
C 2.4438 2.8588 1.5015
H 2.3243 2.7202 0.4269
N 0.0126 -1.0282 -1.1683
H 1.9543 3.7953 1.7711
H -2.4871 -1.0533 -5.5219
H 2.2137 -1.0051 2.5674
C -1.1404 -1.3831 -3.2908
H 1.2838 0.9123 4.8230
C -0.1636 0.8136 0.4590
C -1.1308 -1.6627 -1.8120
C -0.3830 -0.6675 0.1902
C 1.7226 1.7442 4.2708
C -2.3688 -1.0813 -1.1140
H -1.1042 -2.7446 -1.6664
H -3.2643 -1.6842 -1.2488
H -2.4353 -0.2907 0.9325
H 2.7441 1.8800 4.6296
H -1.0522 -2.0464 -5.8221
H -0.5888 0.4952 2.5386
C -2.0298 -2.0239 -5.3484
Si 1.7103 1.4252 2.4324
H -2.6602 -2.8190 -5.7287
H 0.1952 -1.2263 0.9299
O -1.9065 -2.2706 -3.9429
H 3.6807 -0.0564 2.3493

Structure: COC(=O)[C@@H]1CC[C@H](C(=O)C[Si](C)(C)C)N1

44
C16H21N3O4
H -5.1025 0.4697 4.7301
C -2.1538 2.7099 3.2020
H -0.8012 -0.7870 -1.9477
C 3.5726 -1.4638 -2.0523
N -3.7390 -0.6152 1.3597
H 1.0012 -2.2851 -1.3849
C -0.4871 0.7104 -0.5020
C 3.0282 -0.3879 -1.1341
H 0.1542 -1.8881 0.0968
C 0.7915 -1.4752 -0.6855
O -0.2216 1.8998 -0.5879
N -1.3199 0.2406 0.4695
C 2.1046 -0.9910 -0.0777
H -2.6637 3.4526 2.5834
C -3.2072 0.4577 1.9494
O -3.1508 1.9314 3.8827
H 2.1222 1.5506 -1.2081
H 0.4934 1.1008 -2.9780
H 5.5495 -2.5369 -3.4134
H -0.7504 1.0980 2.9738
C 0.9918 0.2631 -2.4926
H 2.6025 -1.8181 0.4261
H 1.8994 -0.2217 0.6720
C 4.8517 -1.9032 -3.9544
C -1.2374 1.8552 2.3562
H -0.4725 2.4756 1.8939
C -4.7134 0.1743 3.7642
H 5.3655 -1.3304 -4.7176
H 4.0781 -2.5259 -4.3961
C -3.6669 0.8920 3.1915
H 3.9097 0.0383 -0.6464
C -2.0694 1.1753 1.2746
H 1.1813 -0.4944 -3.2594
H 2.9649 1.1132 -2.6886
H -1.7504 -0.6633 0.3459
O 3.4422 -2.6532 -1.8986
N -5.2601 -0.8799 3.1660
C -4.7383 -1.2259 1.9897
H -2.4749 1.9585 0.6233
C 0.0680 -0.3527 -1.4428
H -5.1661 -2.0896 1.5009
H -1.6141 3.2253 3.9907
C 2.3178 0.7330 -1.9006
O 4.2704 -0.9366 -3.0736

Structure: COC(=O)[C@H]1CC[C@H](C(=O)N[C@@H]2CCOc3cncnc32)CC1

38
C16H17NO4
C -3.5830 -3.4730 -4.5848
H -5.6483 -2.8957 -4.5664
C 0.9591 2.3126 2.5923
C -2.8056 -1.0359 -1.2681
O 3.8045 0.8117 1.8954
C -0.5249 -0.0515 0.6012
H 1.3507 0.3174 3.3318
C -4.5766 -1.9284 -2.9890
C -3.3257 -1.7873 -2.3849
O 3.9795 2.9008 2.6949
H 0.7351 1.9473 -0.1618
H 2.1417 3.4066 1.1110
O -1.5726 0.4889 0.8928
N -0.4397 -0.9817 -0.4060
H -5.4374 -1.3936 -2.6138
C 0.8020 0.2817 1.2435
H 0.4497 -1.4039 -0.6095
C -4.6883 -2.7734 -4.0855
O -1.1089 -2.2354 -2.1897
C 5.2291 2.5145 3.2784
H 2.2564 1.0485 -0.2287
C 2.0236 2.3913 1.4860
C -2.3278 -3.3473 -3.9982
H 5.9138 2.1684 2.5089
C 3.3536 1.9246 2.0200
C -2.2466 -2.5013 -2.9099
H -0.3649 0.6407 3.0578
H -3.3127 -0.3662 -0.6011
C 1.4821 1.4239 0.4363
H 1.2921 2.7420 3.5353
C -1.4911 -1.3538 -1.2187
H -1.4638 -3.8781 -4.3688
C 0.6380 0.8194 2.6788
H 5.6121 3.4054 3.7619
H 1.4450 -0.5978 1.2387
H 0.0787 2.8615 2.2573
H -3.7057 -4.1215 -5.4402
H 5.0768 1.7185 4.0028

Structure: COC(=O)[C@@H]1CC[C@@H](C(=O)Nc2cc3ccccc3o2)C1

38
C16H17NO4
C -0.8428 1.7010 2.5982
C 1.2901 2.7617 2.2068
C 2.7532 -0.5248 1.2889
C -2.2058 -2.8898 -3.5306
C -1.4924 -3.9828 -4.0057
C -1.9822 -0.8637 -1.8764
C 0.4339 -3.4372 -2.6276
C -0.1925 -4.2553 -3.5631
C -0.9119 -0.5556 -1.1072
C 2.2605 1.6052 2.1611
H 0.9163 2.5352 0.0575
H 0.2824 0.4109 0.2373
O -2.6073 1.5445 -0.3250
H -1.9478 -4.6385 -4.7341
O 1.8807 0.6179 1.3156
H -1.7920 1.6964 3.1297
C -0.2993 -2.3599 -2.1719
H 0.3537 4.0407 0.7405
C 0.2394 2.5086 3.3068
H 0.3343 -5.1135 -3.9543
H 2.8329 -0.9550 2.2829
C -1.5969 -2.0569 -2.5903
H -3.2078 -2.6889 -3.8822
O 0.1291 -1.4335 -1.2534
H 1.8997 3.6298 2.4466
H 0.6566 2.0144 4.1824
H 1.4371 -3.6298 -2.2775
H -1.6911 3.1810 1.2763
C -0.9600 2.3777 1.2177
C 0.4472 2.9744 0.9350
O 3.2563 1.5288 2.8299
H 2.2937 -1.2219 0.5963
N -0.6266 0.4417 -0.2035
C -1.4957 1.4414 0.1540
H -0.1631 3.4713 3.6249
H -0.5209 0.6649 2.4851
H -2.9011 -0.3117 -1.9159
H 3.7398 -0.2288 0.9449

Structure: COC(=O)[C@@H]1CC[C@H](C(=O)Nc2cc3ccccc3o2)C1

35
C13H17NO4
O 1.2107 0.7116 -1.6234
C -1.9547 1.4869 1.2047
C 0.2985 0.5757 0.6065
H 6.7602 -0.9699 -1.2835
H -5.6547 0.4488 -1.3479
H -0.5308 -1.3458 0.0940
C -2.4380 0.0891 1.6037
C -4.9727 -0.3341 -1.0376
H -2.7931 2.0910 0.8651
C -3.2301 -0.5770 0.4959
C -1.2670 -0.7889 2.0376
H 0.6850 -1.4132 1.3653
H 5.0795 -0.8059 0.8591
C 4.8623 -0.5760 -0.1680
H -1.6171 -1.7983 2.2471
O -3.0865 -1.7130 0.1187
O 2.5343 0.0867 0.1011
O -4.1594 0.2490 -0.0132
C -0.1611 -0.8393 0.9878
H -5.5187 -1.1877 -0.6449
H -1.2855 0.9667 -0.7834
H 0.7492 1.0395 1.4887
H 5.3083 -0.1904 -3.4319
H -0.8628 -0.3791 2.9666
H -3.1413 0.1906 2.4351
H 2.9768 0.3642 -2.5602
H -4.3549 -0.6600 -1.8700
H -0.5438 2.4158 -0.1423
C -0.8796 1.4142 0.1272
C 5.7312 -0.6577 -1.2923
N 3.7488 0.0541 -1.9988
H -1.5435 1.9698 2.0949
C 1.3673 0.4864 -0.4487
C 5.0224 -0.2672 -2.3993
C 3.6608 -0.1366 -0.6537

Structure: COC(=O)[C@H]1CC[C@@H](C(=O)Oc2ccc[nH]2)CC1

35
C13H17NO4
H -3.5942 0.4393 5.4260
C -2.3862 0.4463 3.0922
O -1.8507 0.2652 4.3121
C 2.3161 0.0791 -3.2564
H -0.5836 0.9153 -1.0001
O 1.3591 0.3471 -2.3063
H -1.0313 -1.9486 -0.0553
H -1.1345 -1.1089 2.4013
H 0.2528 0.8983 2.6736
H -2.6707 1.9367 5.2323
H -3.1428 -1.0652 0.9321
N 2.6895 -1.1675 -3.6566
C 0.6897 -0.6334 -1.6638
C -1.4123 -0.9699 -0.3537
C -1.5175 -0.1588 2.0189
C -2.5944 0.8627 5.3799
C 3.8954 0.2968 -4.8130
H 4.0988 -1.9091 -5.0738
C 3.0340 1.0211 -3.9417
H 1.4002 0.8789 0.4576
H 4.6045 0.7162 -5.5040
H 1.0015 -0.7523 0.9897
O -3.4141 1.0465 2.9048
O 0.8427 -1.8119 -1.8721
H -2.0403 0.6374 6.2835
H 2.2804 -2.0065 -3.2873
H -1.9851 -1.1216 -1.2690
H 2.9457 2.0859 -3.8272
C -0.3202 0.7638 1.7563
H -0.6936 1.7467 1.4544
C 0.5727 0.1981 0.6594
H -2.7378 0.5547 0.4129
C -0.2295 -0.0481 -0.6265
C -2.3062 -0.3942 0.7374
C 3.6620 -1.0402 -4.6176

Structure: COC(=O)[C@H]1CC[C@H](C(=O)Oc2ccc[nH]2)CC1